Calculated weakest bonds (gas phase, 298.15 K, ±0.5 kcal/mol)

molecule: weakest bond | bond dissociation enthalpy (kcal/mol)
- O=C(CN[N+](=O)[O-])OCC(F)(F)F: N-N | 49.6
- O=[N+]([O-])OCCC1CCC1: N-O | 41.9
- COOc1ccc(N)cc1: O-O | 10.7
- COC(=O)CNC(=O)CO[N+](=O)[O-]: N-O | 38.4
- O=[N+]([O-])NC1CCCO1: N-N | 50.2
- CN(CB(O)O)[N+](=O)[O-]: N-N | 45.1
- CP(C)CO[N+](=O)[O-]: N-O | 34.2